## Reaction thermochemistry, calculated (gas phase, 298.15 K, ±3 kJ/mol)

{"reaction": "CNS(=O)(=O)CC1CC1 + chlorine (ClCl) → O=S(=O)(CC1CC1)NCCl + hydrogen chloride (Cl)", "type": "chlorination of a saturated carbon", "delta_h_kj_per_mol": -128.5, "delta_g_kj_per_mol": -125.4}
{"reaction": "CNS(=O)(=O)CC1CC1 + chlorine (ClCl) → CNS(=O)(=O)CC1CC1Cl + hydrogen chloride (Cl)", "type": "chlorination of a saturated carbon", "delta_h_kj_per_mol": -116.9, "delta_g_kj_per_mol": -114.6}
{"reaction": "CNS(=O)(=O)CC1CC1 + hydrogen ([H][H]) → CNS(=O)(=O)CC(C)C", "type": "opening of the three-membered ring with hydrogen", "delta_h_kj_per_mol": -154.6, "delta_g_kj_per_mol": -122.3}
{"reaction": "CNS(=O)(=O)CC1CC1 + hydrogen ([H][H]) → CCCCS(=O)(=O)NC", "type": "opening of the three-membered ring with hydrogen", "delta_h_kj_per_mol": -150.5, "delta_g_kj_per_mol": -120.9}
{"reaction": "CNS(=O)(=O)CC1CC1 + methane (C) → methylcyclopropane (CC1CC1) + CNS(C)(=O)=O", "type": "exchange of groups with methane", "delta_h_kj_per_mol": 16.8, "delta_g_kj_per_mol": 6.4}
{"reaction": "CNS(=O)(=O)CCl + chlorine (ClCl) → O=S(=O)(CCl)NCCl + hydrogen chloride (Cl)", "type": "chlorination of a saturated carbon", "delta_h_kj_per_mol": -125.6, "delta_g_kj_per_mol": -121.7}
{"reaction": "CNS(=O)(=O)CCl + chlorine (ClCl) → CNS(=O)(=O)C(Cl)Cl + hydrogen chloride (Cl)", "type": "chlorination of a saturated carbon", "delta_h_kj_per_mol": -95.6, "delta_g_kj_per_mol": -92.6}
{"reaction": "CNS(=O)(=O)CCl + water (O) → CNS(=O)(=O)CO + hydrogen chloride (Cl)", "type": "exchange of chlorine for hydroxyl", "delta_h_kj_per_mol": 7.1, "delta_g_kj_per_mol": 9.4}
{"reaction": "CNS(=O)(=O)CN + chlorine (ClCl) → CNS(=O)(=O)C(N)Cl + hydrogen chloride (Cl)", "type": "chlorination of a saturated carbon", "delta_h_kj_per_mol": -118.5, "delta_g_kj_per_mol": -113.8}
{"reaction": "CNS(=O)(=O)CN + chlorine (ClCl) → NCS(=O)(=O)NCCl + hydrogen chloride (Cl)", "type": "chlorination of a saturated carbon", "delta_h_kj_per_mol": -131.1, "delta_g_kj_per_mol": -125.8}
{"reaction": "CNS(=O)(=O)CN(C)C + chlorine (ClCl) → CNS(=O)(=O)CN(C)CCl + hydrogen chloride (Cl)", "type": "chlorination of a saturated carbon", "delta_h_kj_per_mol": -139.2, "delta_g_kj_per_mol": -136.8}
{"reaction": "CNS(=O)(=O)CN(C)C + chlorine (ClCl) → CN(C)CS(=O)(=O)NCCl + hydrogen chloride (Cl)", "type": "chlorination of a saturated carbon", "delta_h_kj_per_mol": -125.4, "delta_g_kj_per_mol": -121.7}
{"reaction": "CNS(=O)(=O)COC + chlorine (ClCl) → COCS(=O)(=O)NCCl + hydrogen chloride (Cl)", "type": "chlorination of a saturated carbon", "delta_h_kj_per_mol": -117.3, "delta_g_kj_per_mol": -114.8}
{"reaction": "CNS(=O)(=O)COC + chlorine (ClCl) → CNS(=O)(=O)C(Cl)OC + hydrogen chloride (Cl)", "type": "chlorination of a saturated carbon", "delta_h_kj_per_mol": -114.3, "delta_g_kj_per_mol": -111.0}
{"reaction": "CNS(=O)(=O)C[N+](=O)[O-] + 3 hydrogen ([H][H]) → CNS(=O)(=O)CN + 2 water (O)", "type": "reduction of the nitro group with hydrogen", "delta_h_kj_per_mol": -467.3, "delta_g_kj_per_mol": -455.5}
{"reaction": "CNS(=O)(=O)C[N+](=O)[O-] + chlorine (ClCl) → CNS(=O)(=O)C(Cl)[N+](=O)[O-] + hydrogen chloride (Cl)", "type": "chlorination of a saturated carbon", "delta_h_kj_per_mol": -88.7, "delta_g_kj_per_mol": -85.8}
{"reaction": "CNS(=O)(=O)C[N+](=O)[O-] + chlorine (ClCl) → O=[N+]([O-])CS(=O)(=O)NCCl + hydrogen chloride (Cl)", "type": "chlorination of a saturated carbon", "delta_h_kj_per_mol": -124.1, "delta_g_kj_per_mol": -119.6}
{"reaction": "CNS(C)(=O)=O + chlorine (ClCl) → CNS(=O)(=O)CCl + hydrogen chloride (Cl)", "type": "chlorination of a saturated carbon", "delta_h_kj_per_mol": -100.0, "delta_g_kj_per_mol": -97.2}
{"reaction": "CNS(C)(=O)=O + chlorine (ClCl) → CS(=O)(=O)NCCl + hydrogen chloride (Cl)", "type": "chlorination of a saturated carbon", "delta_h_kj_per_mol": -128.3, "delta_g_kj_per_mol": -124.7}
{"reaction": "COCNS(=O)(=O)CN + chlorine (ClCl) → NCS(=O)(=O)NCOCCl + hydrogen chloride (Cl)", "type": "chlorination of a saturated carbon", "delta_h_kj_per_mol": -129.8, "delta_g_kj_per_mol": -125.1}
{"reaction": "COCNS(=O)(=O)CN + chlorine (ClCl) → COCNS(=O)(=O)C(N)Cl + hydrogen chloride (Cl)", "type": "chlorination of a saturated carbon", "delta_h_kj_per_mol": -116.8, "delta_g_kj_per_mol": -112.2}